**Isomers (calculated, gas phase, 298.15 K)**

C11H12F3NO2 (±3 kJ/mol):

| isomer | enthalpy above the lowest of these (kJ/mol) |
| --- | --- |
| NC[C@@H](CC(=O)O)c1ccc(C(F)(F)F)cc1 | 0 |
| CC(=O)NC[C@@H](O)c1ccc(C(F)(F)F)cc1 | 7 |
| Cc1ccc(CNC(=O)COC(F)(F)F)cc1 | 24 |
| O=CN(CCc1ccccc1)COC(F)(F)F | 51 |
| Cc1cccc(C(=O)COC(F)(F)F)c1CN | 90 |
| CO/C(COc1ccccc1)=N/CC(F)(F)F | 161 |

C9H11N5O3S (±3 kJ/mol):

| isomer | enthalpy above the lowest of these (kJ/mol) |
| --- | --- |
| NNc1cc(S(N)(=O)=O)cc2ncc(CO)nc12 | 0 |
| CCOc1cccc(NS(=O)(=O)c2nnn[nH]2)c1 | 109 |
| CC(C)c1cnncc1NS(=O)(=O)c1ncno1 | 196 |

C3H10NOP (±1.2 kJ/mol):

| isomer | enthalpy above the lowest of these (kJ/mol) |
| --- | --- |
| CP(C)(=O)CN | 0 |
| CN(C)C[P@@H]O | 154 |
| CO[P@@H]CCN | 167 |
| NCC[P@@H]CO | 182 |
| NC[P@@H]CCO | 187 |
| COC[P@@H]CN | 241 |

C11H10F3N3S (±3 kJ/mol):

| isomer | enthalpy above the lowest of these (kJ/mol) |
| --- | --- |
| Cc1cc(CNc2ncns2)cc(C(F)(F)F)c1 | 0 |
| Cc1cccc(SCn2ncnc2C(F)(F)F)c1 | 71 |
| NCc1cc(C(F)(F)F)ccc1Cc1cnns1 | 101 |

C17H23N3OS2 (±1.4 kJ/mol):

| isomer | enthalpy above the lowest of these (kJ/mol) |
| --- | --- |
| CCO[C@@H](Nc1cncs1)[N@@]1C[C@@H]1[C@H](Cc1ccccc1)SC | 0 |
| CCO[C@@H](Nc1cncs1)[N@@]1C[C@@H]1[C@@H](Cc1ccccc1)SC | 10 |
| CCO[C@@H](Nc1cncs1)[N@@]1C[C@H]1[C@H](Cc1ccccc1)SC | 14 |
| CCO[C@@H](Nc1cncs1)[N@@]1C[C@H]1[C@@H](Cc1ccccc1)SC | 16 |

C7H14N2O (±0.8 kJ/mol):

| isomer | enthalpy above the lowest of these (kJ/mol) |
| --- | --- |
| O[C@@H]1CN[C@@H]2NCCC[C@@H]21 | 0 |
| O[C@@H]1CN[C@H]2NCCC[C@H]21 | 10 |
| O[C@@H]1CN[C@H]2NCCC[C@@H]21 | 18 |
| O[C@@H]1CN[C@@H]2NCCC[C@H]21 | 20 |